Computed conformers of N#C[C@H]1OCCC[C@@H]1C(F)F (gas phase, atoms numbered as in the SMILES, hydrogens last, machine-learned potential, ±0.4 kJ/mol)

| conformer | shape | relative energy (kJ/mol) |
| --- | --- | --- |
| 1 | C7-C8-C9-F10 174°; C2 on C3 axial; C9 on C8 axial | 0.0 |
| 2 | C7-C8-C9-F10 -61°; C2 on C3 equatorial; C9 on C8 equatorial | 3.0 |
| 3 | C7-C8-C9-F10 -64°; C2 on C3 axial; C9 on C8 axial | 8.7 |
| 4 | C7-C8-C9-F10 174°; C2 on C3 equatorial; C9 on C8 equatorial | 12.8 |
| 5 | C7-C8-C9-F10 175° | 18.5 |